**Conformers (computed, isolated molecules, atoms numbered as in the SMILES, hydrogens last, machine-learned potential, ±0.4 kJ/mol)**

**OC/C=C/C=N\F**

conformer	shape	relative energy (kJ/mol)
1	H8-O1-C2-C3 69°; O1-C2-C3-C4 3°; C3-C4-C5-N6 -180°	0.00
2	H8-O1-C2-C3 62°; O1-C2-C3-C4 -122°; C3-C4-C5-N6 -179°	0.66
3	H8-O1-C2-C3 179°; O1-C2-C3-C4 -1°; C3-C4-C5-N6 180°	0.82
4	H8-O1-C2-C3 -172°; O1-C2-C3-C4 -131°; C3-C4-C5-N6 179°	3.94
5	H8-O1-C2-C3 -75°; O1-C2-C3-C4 -122°; C3-C4-C5-N6 179°	6.30

**OC/C=C/C=N\c1ccco1**

conformer	shape	relative energy (kJ/mol)
1	H12-O1-C2-C3 -62°; O1-C2-C3-C4 -4°; C3-C4-C5-N6 -178°; C5-N6-C7-C8 -180°	0.00
2	H12-O1-C2-C3 58°; O1-C2-C3-C4 -122°; C3-C4-C5-N6 -180°; C5-N6-C7-C8 -179°	0.10
3	H12-O1-C2-C3 -178°; O1-C2-C3-C4 2°; C3-C4-C5-N6 -179°; C5-N6-C7-C8 -178°	2.05
4	H12-O1-C2-C3 -171°; O1-C2-C3-C4 -129°; C3-C4-C5-N6 180°; C5-N6-C7-C8 180°	4.50

**OC/C=C\C=N/c1ccco1**

conformer	shape	relative energy (kJ/mol)
1	H12-O1-C2-C3 59°; O1-C2-C3-C4 -129°; C3-C4-C5-N6 -175°; C5-N6-C7-C8 -178°	0.00
2	H12-O1-C2-C3 49°; O1-C2-C3-C4 56°; C3-C4-C5-N6 178°; C5-N6-C7-C8 -178°	4.84
3	H12-O1-C2-C3 71°; O1-C2-C3-C4 -121°; C3-C4-C5-N6 57°; C5-N6-C7-C8 -150°	10.33

**OC/C=C\C=N\c1ccco1**

conformer	shape	relative energy (kJ/mol)
1	H12-O1-C2-C3 -69°; O1-C2-C3-C4 71°; C3-C4-C5-N6 -20°; C5-N6-C7-C8 178°; hydrogen bond O1-H···N6 1.99 Å	0.00
2	H12-O1-C2-C3 -58°; O1-C2-C3-C4 122°; C3-C4-C5-N6 179°; C5-N6-C7-C8 179°	4.27
3	H12-O1-C2-C3 172°; O1-C2-C3-C4 137°; C3-C4-C5-N6 178°; C5-N6-C7-C8 180°	8.08

**OCC/C=C/C=N/Br**

conformer	shape	relative energy (kJ/mol)
1	H9-O1-C2-C3 56°; O1-C2-C3-C4 -66°; C2-C3-C4-C5 109°; C4-C5-C6-N7 180°	0.00
2	H9-O1-C2-C3 177°; O1-C2-C3-C4 -63°; C2-C3-C4-C5 -121°; C4-C5-C6-N7 -180°	0.77
3	H9-O1-C2-C3 -67°; O1-C2-C3-C4 -175°; C2-C3-C4-C5 -116°; C4-C5-C6-N7 180°	4.08
4	H9-O1-C2-C3 179°; O1-C2-C3-C4 180°; C2-C3-C4-C5 0°; C4-C5-C6-N7 180°	4.45
5	H9-O1-C2-C3 -62°; O1-C2-C3-C4 -59°; C2-C3-C4-C5 124°; C4-C5-C6-N7 -180°	4.47

**OCC/C=C/C=N\Br**

conformer	shape	relative energy (kJ/mol)
1	H9-O1-C2-C3 -56°; O1-C2-C3-C4 66°; C2-C3-C4-C5 -109°; C4-C5-C6-N7 179°	0.00
2	H9-O1-C2-C3 178°; O1-C2-C3-C4 -63°; C2-C3-C4-C5 -122°; C4-C5-C6-N7 -179°	0.19
3	H9-O1-C2-C3 177°; O1-C2-C3-C4 176°; C2-C3-C4-C5 117°; C4-C5-C6-N7 180°	3.11
4	H9-O1-C2-C3 180°; O1-C2-C3-C4 180°; C2-C3-C4-C5 0°; C4-C5-C6-N7 -180°	3.38
5	H9-O1-C2-C3 -68°; O1-C2-C3-C4 -175°; C2-C3-C4-C5 -117°; C4-C5-C6-N7 180°	3.81